## Computed geometry and vibrations of CC(=O)OC[SiH2]c1ccccc1, C9H12O2Si (gas phase, Å, at the energy minimum)

24
C9H12O2Si
H -0.7429 -1.9510 2.7426
H 0.2892 -0.1822 4.1317
C 1.9506 -1.8775 -1.2177
H 0.5575 2.1017 3.2180
H -1.9269 2.4474 -1.2094
C 0.7882 -1.0913 -1.7379
C -1.0460 -0.6648 1.0529
H -0.3141 0.6859 -3.4052
H -2.5664 0.1809 -1.6549
H 1.7313 -2.9366 -1.2906
H 0.4540 2.0012 -2.5095
C -0.6196 -0.9532 2.3450
C 0.0137 1.0114 -2.4164
O -0.3339 -1.5169 -1.8873
H -1.4876 -1.4473 0.4501
H -0.2088 2.6176 0.9401
C 0.1117 1.3246 2.6129
Si -1.4589 1.0406 -1.2110
C -0.0388 0.0408 3.1260
O 1.1166 0.1786 -1.9890
H 2.0964 -1.6113 -0.1711
H 2.8588 -1.6308 -1.7599
C -0.3204 1.6100 1.3221
C -0.9036 0.6220 0.5185

Vibrational wavenumbers, cm⁻¹: 26, 43, 64, 76, 96, 109, 192, 208, 248, 341, 391, 399, 439, 488, 552, 605, 626, 659, 670, 685, 706, 714, 752, 833, 872, 877, 904, 941, 977, 996, 1003, 1011, 1015, 1050, 1070, 1073, 1096, 1140, 1174, 1210, 1273, 1276, 1300, 1341, 1359, 1411, 1464, 1471, 1481, 1488, 1522, 1615, 1638, 1776, 2216, 2281, 3053, 3062, 3128, 3142, 3161, 3177, 3182, 3186, 3195, 3204
Zero-point energy: 494.9 kJ/mol
Entropy at 298.15 K (vibrations below 60 cm^-1 counted as 60): 470.4 J/(mol K)
Rotational constants (GHz): 1.215, 0.639, 0.523